Distorted molecules: computed positions (Å) and forces (meV/Å, ±9); atoms in the order of the SMILES, hydrogens last

## COC[C@@H]1O[C@@H]1C(C)=O

Energy above the relaxed shape: 276 meV

C1: at (-0.794, 1.010, 2.342); force (-2065, 1062, -1196)
O2: at (0.096, 0.841, 1.289); force (494, -410, -743)
C3: at (-0.360, 1.446, 0.084); force (1431, -534, -137)
C4: at (0.703, 1.127, -0.970); force (212, 613, 452)
O5: at (0.235, 0.888, -2.284); force (-118, 19, -26)
C6: at (0.746, -0.224, -1.554); force (687, 819, -730)
C7: at (-0.205, -1.252, -1.116); force (1743, -1956, 1412)
C8: at (0.474, -2.444, -0.408); force (-1041, -1064, -2477)
O9: at (-1.384, -1.214, -1.225); force (-1950, 575, -492)
H10: at (-1.813, 0.622, 2.067); force (775, 88, 287)
H11: at (-0.933, 2.087, 2.512); force (33, -119, 361)
H12: at (-0.449, 0.525, 3.211); force (564, -531, 847)
H13: at (-1.294, 1.031, -0.258); force (-499, -146, 27)
H14: at (-0.434, 2.515, 0.217); force (-181, 465, 30)
H15: at (1.654, 1.702, -0.936); force (-758, -494, 147)
H16: at (1.712, -0.583, -1.919); force (-266, 18, 187)
H17: at (1.072, -2.121, 0.379); force (894, 565, 1539)
H18: at (-0.305, -3.177, -0.107); force (599, 649, -48)
H19: at (1.158, -2.950, -1.141); force (-556, 382, 557)

## C=C/C(=C\C(=O)OC)C1CC1

Energy above the relaxed shape: 4040 meV

C1: at (-0.835, -2.746, -0.633); force (65, -2342, -1370)
C2: at (-0.314, -1.818, 0.101); force (620, 3737, 1908)
C3: at (-0.483, -0.223, -0.230); force (-4011, -13755, -6982)
C4: at (0.042, 0.572, 0.508); force (923, 10371, 1950)
C5: at (0.861, 0.454, 1.603); force (4270, -2181, 6009)
O6: at (1.320, -0.609, 2.087); force (-1066, 2559, -1084)
O7: at (1.214, 1.664, 2.223); force (-4221, -217, -4247)
C8: at (1.844, 1.715, 3.406); force (2811, -6973, 244)
C9: at (-1.247, -0.277, -1.594); force (-2368, 5305, 5186)
C10: at (-0.574, -0.134, -2.833); force (-1130, 448, -598)
C11: at (-1.143, 1.256, -2.257); force (1611, -4717, -535)
H12: at (-0.628, -3.791, -0.424); force (-275, 84, 290)
H13: at (-1.277, -2.581, -1.582); force (-522, 231, -615)
H14: at (0.159, -2.082, 1.045); force (23, 224, -375)
H15: at (-0.277, 1.609, 0.229); force (889, -360, 537)
H16: at (2.082, 2.651, 3.599); force (743, 4300, 1140)
H17: at (2.799, 1.139, 3.112); force (-599, 819, 1577)
H18: at (1.392, 1.130, 4.244); force (-25, 707, -704)
H19: at (-2.367, -0.478, -1.403); force (2094, -202, -816)
H20: at (-1.159, -0.602, -3.595); force (233, -25, -899)
H21: at (0.441, -0.439, -2.744); force (861, 447, -505)
H22: at (-0.298, 1.873, -2.027); force (-437, 567, 446)
H23: at (-2.071, 1.493, -2.689); force (-488, 969, -555)

## C=C(CC#N)CO/C=C/N(C)C

Energy above the relaxed shape: 161 meV

C1: at (2.603, -0.534, 1.396); force (-19, 5, -21)
C2: at (2.200, -0.706, 0.139); force (-3, -26, 9)
C3: at (1.603, -1.987, -0.388); force (13, 0, 23)
C4: at (1.508, -3.042, 0.616); force (-5, -41, 27)
N5: at (1.437, -3.867, 1.423); force (6, 43, -32)
C6: at (2.305, 0.382, -0.892); force (-1, 32, 26)
O7: at (1.089, 0.575, -1.599); force (-7, -1, -10)
C8: at (0.071, 1.031, -0.788); force (-14, -5, -10)
C9: at (-1.177, 0.595, -0.993); force (36, 28, 8)
N10: at (-2.335, 1.092, -0.400); force (-112, 46, 95)
C11: at (-2.129, 2.060, 0.652); force (-2123, 739, 722)
C12: at (-3.292, 0.060, -0.039); force (-29, -8, -37)
H13: at (3.001, 0.419, 1.716); force (5, -6, 5)
H14: at (2.548, -1.330, 2.126); force (7, 6, 0)
H15: at (2.193, -2.356, -1.229); force (0, 1, -2)
H16: at (0.604, -1.781, -0.776); force (-10, 4, -2)
H17: at (2.622, 1.315, -0.415); force (-2, -15, -6)
H18: at (3.036, 0.116, -1.655); force (13, -2, -14)
H19: at (0.346, 1.787, -0.064); force (8, 6, 5)
H20: at (-1.340, -0.175, -1.737); force (-9, -7, -3)
H21: at (-1.579, 2.915, 0.261); force (-79, 29, 27)
H22: at (-1.570, 1.642, 1.501); force (-92, 19, 41)
H23: at (-3.193, 2.441, 1.046); force (2378, -843, -869)
H24: at (-2.960, -0.533, 0.822); force (3, -9, 11)
H25: at (-4.247, 0.523, 0.202); force (20, 1, 2)
H26: at (-3.439, -0.611, -0.884); force (13, 5, 6)